Conformers (calculated, gas phase, atoms numbered as in the SMILES, hydrogens last, machine-learned potential, ±0.4 kJ/mol)

CC1(C)CCC[C@H](B(O)OC(F)(F)F)C1:

conformer: shape, energy above the lowest (kJ/mol)
1: C6-C7-B8-O9 -13°; C7-B8-O9-H29 179°; C7-B8-O10-C11 170°; B8-O10-C11-F12 57°; C1 on C2 equatorial; C3 on C2 axial; B8 on C7 equatorial, 0.00
2: C6-C7-B8-O9 123°; C7-B8-O9-H29 -1°; C7-B8-O10-C11 -179°; B8-O10-C11-F12 60°; C1 on C2 equatorial; C3 on C2 axial; B8 on C7 equatorial, 0.49
3: C6-C7-B8-O9 -177°; C7-B8-O9-H29 179°; C7-B8-O10-C11 176°; B8-O10-C11-F12 58°; C1 on C2 axial; C3 on C2 equatorial; B8 on C7 equatorial, 1.41
4: C6-C7-B8-O9 77°; C7-B8-O9-H29 3°; C7-B8-O10-C11 176°; B8-O10-C11-F12 -61°; C1 on C2 axial; C3 on C2 equatorial; B8 on C7 equatorial, 1.41
5: C6-C7-B8-O9 -13°; C7-B8-O9-H29 1°; C7-B8-O10-C11 4°; B8-O10-C11-F12 82°; C1 on C2 equatorial; C3 on C2 axial; B8 on C7 equatorial, 4.90

CC(C)c1nc(/C=C/C#N)nc(S(C)(=O)=O)n1:

1: C1-C2-C4-N5 118°; N5-C6-C7-C8 -180°; N11-C12-S13-C14 -179°, 0.00
2: C1-C2-C4-N5 -62°; N5-C6-C7-C8 179°; N11-C12-S13-C14 171°, 0.30
3: C1-C2-C4-N5 -119°; N5-C6-C7-C8 0°; N11-C12-S13-C14 0°, 0.64
4: C1-C2-C4-N5 -118°; N5-C6-C7-C8 0°; N11-C12-S13-C14 -180°, 1.64
5: C1-C2-C4-N5 -61°; N5-C6-C7-C8 0°; N11-C12-S13-C14 4°, 2.17